Molecules heated until they break, 1.5 ps at each temperature, calculated

| SMILES | first breaks at (K) | bonds broken | pieces |
| --- | --- | --- | --- |
| COc1cc(P)c(C2CCCCC2)c(C(=O)C(=O)O)c1 | 3200 | 3 C–C and C–H | C13H18OP, CHO2 and CO (carbon monoxide) |
| c1ccc(SC23C4C5C2(Sc2ccccc2)C2C3C4(Sc3ccccc3)C52Sc2ccccc2)cc1 | 3200 | 4 C–C and C–S | C26H19S3 and C6H5S |
| c1sc(C2CC2)cc1C1CC1 | 4000 | 4 C–C | C8H8S and 2 CH2 |
| Sc1ccc([Si](c2ccc(S)cc2)(c2ccc(S)cc2)c2ccc(S)cc2)cc1 | 4000 | C~C and 2 C–Si | C12H10S2Si and 2 C6H5S |
| SB1NBN(S)B(S)N1S | none up to 4000 | none | B3H6N3S4 |
| O=CO/C=C/C(F)(F)[SiH](C=CC1CCCCC1)C(O)(F)F | 3200 | 2 C–F, 2 C–Si and O–H | C8H14FSi, C5H3F2O3 and HF (hydrogen fluoride) |
| O=[N+]([O-])SSB1NBN(SS[N+](=O)[O-])B(SS[N+](=O)[O-])N1SS[N+](=O)[O-] | 1800 | 2 N–S | B3H2N5S8O4 and 2 NO2 |
| [N-]=[N+]=N[PH]1=NP(N=[N+]=[N-])(N=[N+]=[N-])=NP(N=[N+]=[N-])(N=[N+]=[N-])=N1 | 4000 | 3 N=N, 2 N=P, 3 N–P and P–H | P2HN6, N3, 4 N2 (nitrogen) and PN |

SMILES,first breaks at (K),bonds broken,pieces
FCNNN=NC(N=NNNCF)(N=NNNCF)N=NNNCF,1800,"C–N, N–H and N–N","C4H12F3N12, CH4FN2 and N2 (nitrogen)"
NC1COCCOC(N)CO1,4000,"2 C–C, C–H, C–N and 3 C–O","C2H4 (ethylene), CH3NO, C2H2O, CH2O, H2N and H"
C=COOC(C)(C)C#CS(=O)(=O)C#CC(C)(C)OOC=C,1000,O–O,C12H15O5S and C2H3O
S[SiH2]ON(S)C=CC#CCC1CC1,2500,C–H and N–O,C8H9NS and SiH4SO
[N-]=[N+]=Nc1ccc(OC(=O)CC2C(Br)C(C(=O)OC(F)(F)CO)C2S[N+](=O)[O-])cc1,2500,N–S,C15H13BrF2N3O5S and NO2
O=C(NNO)c1ccc2c(c1)C1c3cc(C(=O)NNO)ccc3C2(C(=O)NNO)c2cc(C(=O)NNO)ccc21,2500,N–O,C24H21N8O7 and HO
O=C(NCl)c1sc(NNC23CC(OOO)(C2)C3)c(PNNP)c1[N+](=O)[O-],2500,"C–C, C–N and O–O","C5H8ClN6O3P2S, C5H6O and HO2"
CC(C)(C)C12CC(OC(=O)B3NBNBN3SC(F)(F)P)(C1)C2,3200,"B–C, 3 C–C, C–O, C–P and C–S","C6H11, B3H4N3S, C3H4, CO2, CF2 and H2P"
CC(F)(F)c1ccc(C2COC(c3ccc(C(C)(F)F)cc3)COC(c3ccc(C(C)(F)F)cc3)CO2)cc1,4000,"C~C, 3 C–C, C–F, C–H and 4 C–O","C10H10F2O, C10H10F2, C7H5F, C2H3FO and CH2O"
N#COc1cc(OC#N)c2c(OC#N)c(OC#N)c(OC#N)c(OC#N)c2c1OC#N,none up to 4000,none,C17HN7O7
CC(C)(C1CC1)[PH]1=N[PH2]=N[PH](C(C)(C)C2CC2)=N1,4000,"4 C–C, 4 C–H, C–P, N–P and P–H","C5H12N3P3, 2 C3H4, CH3 and 3 H"
C=Cc1cc(SBPC(C)(C)C)c2ccc3cc(SS[SiH2][SiH2]N=[N+]=[N-])cc4ccc1c2c43,3200,"C–P, N=N, Si–H and S–Si","C18H13BPS3, C4H9, Si2H3N and N2 (nitrogen)"
C=CC(C)(C)PC12CC3(NC45CC(C(=O)O)(C4)C5)CC(c4ccc(C#N)cc4)(C1)CC(c1ccc(N[N+](=O)[O-])cc1)(C3)C2,2500,N–N,C34H39N3O2P and NO2
CC(C)([SiH3])C=C[PH]1=NP(N=NC(F)(F)C23CC(c4ccccc4)(C2)C3)(N=[N+]=[N-])=NP(C=CC23CC(OC(F)(F)F)(C2)C3)(OOP)=N1,2500,"4 C–C, C–N, N=N, 2 N=P, 3 N–P and O–O","C12H11F2, C5H12N2P2Si, C8H8F3O2P, PH2O and 3 N2 (nitrogen)"
BrNNC=CC12CC3CC(C1)CC(C=CNNBr)(C3)C2,1000,Br–N and N–H,C14H21BrN4 and HBr
O=C(C=CC1CC12CC2Br)OC(F)(F)[SiH3],2500,3 C–C,C7H8F2O2Si and C2H3Br
FC(F)(F)[SiH2]c1cc2ccccc2cc1[SiH2]C(F)(F)F,4000,"2 C–F, 3 C–Si and Si–H","C10H6, CHF2Si, SiH3F, CF2 and F"
Nc1ccc(NC(=O)[PH]2=NP(C(=O)Nc3ccc(N)cc3)(C(=O)Nc3ccc(N)cc3)=N[PH2]=N2)cc1,3200,2 C–N and 2 C–P,"C7H10N5OP3, 2 C6H7N2 and 2 CO (carbon monoxide)"
C=CCc1c(N=[N+]=[N-])c(C(=O)C23CC(C=C)(C2)C3)c([SiH2]CC)c(N=[N+]=[N-])c1C12CC(/N=N/NN=[N+]=[N-])(C1)C2,1800,"C–C, C–N, N=N, N–H and N–N","C24H27N6OSi, 3 N2 and H"
CC(C)([SiH2][SiH](C(C)(C)C(=O)ON)C(C)(C)C(=O)ON)C(=O)ON,3200,"C–H, C–Si and N–O","C8H18NO4Si2, C4H7NO2 and H2N"

| SMILES | first breaks at (K) | bonds broken | pieces |
| --- | --- | --- | --- |
| NC12CC([SiH2]C34CC5CC(C3)CC([N+](=O)[O-])(C5)C4)(C1)C2 | 4000 | 7 C–C, 4 C–H, C–N, 2 C–Si, N=O, N–H and Si–H | C10H14, C5H6N, HSi, NO, O and 3 H |
| c1ccc([SiH](c2ccccc2)c2ccccc2)cc1 | 4000 | C–Si | C12H11Si and C6H5 |
| O=C(N[SiH3])OC(=O)NC(=O)C12CC(C34CC(C(=O)O)(C3)C4)(C1)C2 | 1800 | C–O and N–Si | C13H17NO5Si and CHNO |
| O=C(NP)[PH]1=N[PH](C(=O)NP)=N[PH](C(=O)NP)=N1 | 3200 | 2 C–P, N=P, N–P and P–H | CH6N4OP4, CH3NOP, CHNO and H2P |
| C=COO/N=N/C(C)(C)C(C(C)(C)/N=N/OOC=C)C(C)(C)/N=N/OOC=C | 1000 | O–O | C14H25N6O5 and C2H3O |
| ONC1C(Cl)CC1C12CC3CC(CC(C3)C1)C2 | 3200 | C–Cl, C–H and C–N | C14H19, H2NO and HCl |
| CC(C)(C)C(=O)CO[SiH](OCC(=O)C(C)(C)C)OCC(=O)C(C)(C)C | 3200 | C–C and C–H | C17H30O6Si, CH3 and H |
| CC(C)(SSSSc1ccc2c(c1)C1(C=O)c3ccc(N=NN=[N+]=[N-])cc3C2c2ccc(PP)cc21)[N+](=O)[O-] | 1800 | C–N and N–N | C24H20NO3P2S4, N3 and N2 (nitrogen) |